Reaction enthalpies from bond strengths, computed (isolated molecules, 298.15 K, bond dissociation enthalpies in kJ/mol, ±2 kJ/mol)

CS(=O)(=O)c1cccc(COc2ccnnn2)c1 + [H][H] -> CS(=O)(=O)c1cccc(CO)c1 + c1cnnnc1; broken O-C in CS(=O)(=O)c1cccc(COc2ccnnn2)c1 444.7, H-H in [H][H] 435.4; formed O-H in CS(=O)(=O)c1cccc(CO)c1 440.4, C-H in c1cnnnc1 448.8; ΔH 880.1 - 889.2 = -9.1 kJ/mol

OCc1ccc2cccc(C3CC3)c2c1 + ClCl -> Cl + OCc1ccc2cccc(C3CC3)c2c1Cl; broken H-C in OCc1ccc2cccc(C3CC3)c2c1 471.4, Cl-Cl in ClCl 242.0; formed H-Cl in Cl 431.1, C-Cl in OCc1ccc2cccc(C3CC3)c2c1Cl 376.9; ΔH 713.4 - 808.0 = -94.6 kJ/mol

O=C(O)C1CCSN1 + N -> NC(=O)O + C1CNSC1; broken C-C in O=C(O)C1CCSN1 363.8, N-H in N 448.6; formed C-N in NC(=O)O 435.2, C-H in C1CNSC1 397.4; ΔH 812.4 - 832.6 = -20.2 kJ/mol

C=CCC(=O)OCBr + [H][H] -> C=CCC=O + OCBr; broken C-O in C=CCC(=O)OCBr 395.3, H-H in [H][H] 435.4; formed C-H in C=CCC=O 371.7, O-H in OCBr 439.5; ΔH 830.7 - 811.2 = 19.5 kJ/mol